Enthalpies of isomers (calculated, isolated molecules, 298.15 K):

C6H7NO6 (±0.2 kcal/mol):

isomer: ΔH relative to the lowest isomer listed (kcal/mol)
COC(=O)CC(=O)O/N=C\C(=O)O: 2.4
COC(=O)CC(=O)O/N=C/C(=O)O: 0.0

C9H17BO4 (±0.2 kcal/mol):

COC(=O)[C@@H]1CCC[C@@H](B(O)O)CC1: 1.6
COC(=O)[C@@H]1CCC[C@H](B(O)O)CC1: 0.0

C9H8O2 (±0.2 kcal/mol):

C=C/C=C(\C=O)c1ccco1: 1.4
C=C/C=C(/C=O)c1ccco1: 0.0

C7H12O2S (±0.2 kcal/mol):

C[S@@](=O)/C=C\OCC1CC1: 3.0
C[S@@](=O)/C=C/OCC1CC1: 0.0

C14H17ClN4OS (±0.9 kcal/mol):

C#Cc1nocc1Nc1snnc1[C@@H](CCl)CC(C)(C)C: 86.1
CNc1cncc2nc(OC[C@@H]3CN[C@H](Cl)SC3)ccc12: 0.0

C7H13NO3S (±0.5 kcal/mol):

CO[C@@H]1CC[C@H](/C=N/O)OSC1: 67.7
O=S(=O)(N[C@@H]1CCCO1)C1CC1: 29.6
NS(=O)(=O)C1(C=O)CCCCC1: 0.0